Conformers, calculated (isolated molecules, atoms numbered as in the SMILES, hydrogens last, machine-learned potential, ±0.4 kJ/mol)

C=C[C@@H]1CCCCO1

conformer: shape | energy above the lowest (kJ/mol)
- 1: C1-C2-C3-C4 120°; C2 on C3 equatorial | 0.00
- 2: C1-C2-C3-C4 -112°; C2 on C3 equatorial | 1.39
- 3: C1-C2-C3-C4 114° | 22.91
- 4: C1-C2-C3-C4 124° | 23.83
- 5: C1-C2-C3-C4 -109° | 24.56

CC(=O)[C@@H]1CCC[C@@H](C(F)(F)F)O1

- 1: C1-C2-C4-C5 117°; C7-C8-C9-F10 58°; C2 on C4 equatorial; C9 on C8 axial | 0.00
- 2: C1-C2-C4-C5 156°; C7-C8-C9-F10 65° | 9.33
- 3: C1-C2-C4-C5 102°; C7-C8-C9-F10 64° | 10.46
- 4: C1-C2-C4-C5 112°; C7-C8-C9-F10 -63° | 13.95

CC(=O)[C@@H]1CCC[C@H](C(F)(F)F)O1

- 1: C1-C2-C4-C5 116°; C7-C8-C9-F10 180°; C2 on C4 equatorial; C9 on C8 equatorial | 0.00
- 2: C1-C2-C4-C5 -71°; C7-C8-C9-F10 60°; C2 on C4 equatorial; C9 on C8 equatorial | 16.24
- 3: C1-C2-C4-C5 143°; C7-C8-C9-F10 57° | 20.98
- 4: C1-C2-C4-C5 151°; C7-C8-C9-F10 -55° | 23.06

CC(=O)[C@@H]1CCC[C@@H](C)O1

- 1: C1-C2-C4-C5 166°; C2 on C4 axial; C9 on C8 equatorial | 0.00
- 2: C1-C2-C4-C5 108°; C2 on C4 equatorial; C9 on C8 axial | 5.77
- 3: C1-C2-C4-C5 -55°; C2 on C4 axial; C9 on C8 equatorial | 7.29
- 4: C1-C2-C4-C5 97° | 19.67